## Calculated bond lengths and angles of O=C(Oc1nnsn1)c1nnc[nH]1 (gas phase, atoms numbered as in the SMILES, hydrogens last)

bond: length (Å)
O1=C2: 1.199
C2-O3: 1.357
O3-C4: 1.359
C4:N5: 1.362
N5:N6: 1.292
N6:S7: 1.658
S7:N8: 1.617
C2-C9: 1.465
C9:N10: 1.310
N10:N11: 1.372
N11:C12: 1.313
C12:N13: 1.353
N8:C4: 1.307
N13:C9: 1.359
C12-H14: 1.075
N13-H15: 1.005

angle: value (degrees)
O1-C2-O3: 124.6
O1-C2-C9: 123.5
O3-C2-C9: 111.9
C2-O3-C4: 114.7
O3-C4-N5: 119.3
O3-C4-N8: 121.5
N5-C4-N8: 119.2
C4-N5-N6: 110.2
N5-N6-S7: 109.1
N6-S7-N8: 96.7
S7-N8-C4: 104.8
C2-C9-N10: 128.9
C2-C9-N13: 120.3
N10-C9-N13: 110.8